Reaction enthalpies from bond strengths, computed (isolated molecules, 298.15 K, bond dissociation enthalpies in kcal/mol, from a machine-learned potential, ±0.5 kcal/mol):

CP(C)C1C=CCC1 + OO -> CP(C)C1C=CC(O)C1 + O: ΔH -65.9 kcal/mol
  broken: C-H in CP(C)C1C=CCC1 83.9, O-O in OO 50.1
  formed: C-O in CP(C)C1C=CC(O)C1 81.3, H-O in O 118.6

CCOC(=O)CC(C)=O + N -> CC(=O)CC(=O)OCN + C: ΔH 2.3 kcal/mol
  broken: C-C in CCOC(=O)CC(C)=O 90.8, N-H in N 107.2
  formed: C-N in CC(=O)CC(=O)OCN 91.0, C-H in C 104.7

C=C(COC=CC#CC)c1ccncc1 + [H][H] -> C=Cc1ccncc1 + CC#CC=COC: ΔH -6.0 kcal/mol
  broken: C-C in C=C(COC=CC#CC)c1ccncc1 92.1, H-H in [H][H] 104.1
  formed: C-H in C=Cc1ccncc1 103.7, C-H in CC#CC=COC 98.5